## Conformers, calculated (isolated molecules, atoms numbered as in the SMILES, hydrogens last, ±0.4 kJ/mol)

### C=CCNC[C@]12CNCN[C@H]1CCC[C@H]2C(N)=O

{"conformer": "1", "shape": "C1-C2-C3-N4 121°; C2-C3-N4-C5 -180°; C3-N4-C5-C6 -164°; N4-C5-C6-C7 -172°; C14-C15-C16-N17 32°; C5 on C6 axial; C15 on C6 equatorial; C12 on C11 axial; C5 on C6 equatorial; C7 on C6 axial; N10 on C11 equatorial; C16 on C15 equatorial; hydrogen bond N4-H···O18 2.26 Å", "energy_above_the_lowest_kj_per_mol": 0.0}
{"conformer": "2", "shape": "C1-C2-C3-N4 125°; C2-C3-N4-C5 -73°; C3-N4-C5-C6 -176°; N4-C5-C6-C7 67°; C14-C15-C16-N17 -120°; C5 on C6 axial; C15 on C6 equatorial; C12 on C11 axial; C5 on C6 equatorial; C7 on C6 axial; N10 on C11 equatorial; C16 on C15 equatorial; hydrogen bond N4-H···N8 2.16 Å; hydrogen bond N10-H···N4 2.21 Å", "energy_above_the_lowest_kj_per_mol": 1.0}
{"conformer": "3", "shape": "C1-C2-C3-N4 -5°; C2-C3-N4-C5 -179°; C3-N4-C5-C6 -164°; N4-C5-C6-C7 -172°; C14-C15-C16-N17 32°; C5 on C6 axial; C15 on C6 equatorial; C12 on C11 axial; C5 on C6 equatorial; C7 on C6 axial; N10 on C11 equatorial; C16 on C15 equatorial; hydrogen bond N4-H···O18 2.24 Å", "energy_above_the_lowest_kj_per_mol": 1.1}
{"conformer": "4", "shape": "C1-C2-C3-N4 -121°; C2-C3-N4-C5 180°; C3-N4-C5-C6 -176°; N4-C5-C6-C7 68°; C14-C15-C16-N17 -120°; C5 on C6 axial; C15 on C6 equatorial; C12 on C11 axial; C5 on C6 equatorial; C7 on C6 axial; N10 on C11 equatorial; C16 on C15 equatorial; hydrogen bond N4-H···N8 2.17 Å; hydrogen bond N10-H···N4 2.20 Å", "energy_above_the_lowest_kj_per_mol": 2.3}
{"conformer": "5", "shape": "C1-C2-C3-N4 -3°; C2-C3-N4-C5 -177°; C3-N4-C5-C6 179°; N4-C5-C6-C7 54°; C14-C15-C16-N17 43°; C5 on C6 axial; C15 on C6 equatorial; C12 on C11 axial; C5 on C6 equatorial; C7 on C6 axial; N10 on C11 equatorial; C16 on C15 equatorial; hydrogen bond N4-H···N10 2.20 Å; hydrogen bond N8-H···N4 2.18 Å", "energy_above_the_lowest_kj_per_mol": 9.6}

### C=CCNC[C@]12CNCN[C@@H]1CCC[C@@H]2C(N)=O

{"conformer": "1", "shape": "C1-C2-C3-N4 6°; C2-C3-N4-C5 -179°; C3-N4-C5-C6 176°; N4-C5-C6-C7 -29°; C14-C15-C16-N17 122°; C5 on C6 axial; C15 on C6 equatorial; C12 on C11 equatorial; C5 on C6 axial; C7 on C6 equatorial; N10 on C11 equatorial; C16 on C15 equatorial; hydrogen bond N4-H···O18 2.16 Å", "energy_above_the_lowest_kj_per_mol": 0.0}
{"conformer": "2", "shape": "C1-C2-C3-N4 8°; C2-C3-N4-C5 79°; C3-N4-C5-C6 176°; N4-C5-C6-C7 -42°; C14-C15-C16-N17 -96°; C5 on C6 axial; C15 on C6 equatorial; C12 on C11 equatorial; C5 on C6 axial; C7 on C6 equatorial; N10 on C11 equatorial; C16 on C15 equatorial; hydrogen bond N17-H···N4 1.87 Å", "energy_above_the_lowest_kj_per_mol": 8.0}
{"conformer": "3", "shape": "C1-C2-C3-N4 -118°; C2-C3-N4-C5 -172°; C3-N4-C5-C6 -175°; N4-C5-C6-C7 -37°; C14-C15-C16-N17 -99°; C5 on C6 axial; C15 on C6 equatorial; C12 on C11 equatorial; C5 on C6 axial; C7 on C6 equatorial; N10 on C11 equatorial; C16 on C15 equatorial; hydrogen bond N17-H···N4 1.85 Å", "energy_above_the_lowest_kj_per_mol": 8.8}
{"conformer": "4", "shape": "C1-C2-C3-N4 -121°; C2-C3-N4-C5 176°; C3-N4-C5-C6 -178°; N4-C5-C6-C7 -165°; C14-C15-C16-N17 -48°; C5 on C6 axial; C15 on C6 equatorial; C12 on C11 equatorial; C5 on C6 axial; C7 on C6 equatorial; N10 on C11 equatorial; C16 on C15 equatorial; hydrogen bond N17-H···N4 2.09 Å", "energy_above_the_lowest_kj_per_mol": 11.7}
{"conformer": "5", "shape": "C1-C2-C3-N4 116°; C2-C3-N4-C5 78°; C3-N4-C5-C6 -168°; N4-C5-C6-C7 -171°; C14-C15-C16-N17 130°; C5 on C6 axial; C15 on C6 equatorial; C12 on C11 equatorial; C5 on C6 axial; C7 on C6 equatorial; N10 on C11 equatorial; C16 on C15 equatorial; hydrogen bond N4-H···O18 2.16 Å", "energy_above_the_lowest_kj_per_mol": 17.2}